Computed bond strengths (isolated molecules, 298.15 K, some bonds left out, ±2 kJ/mol):

**NCCC(=O)Nc1cccc(Cl)c1**

bond	radicals formed	bond dissociation enthalpy (kJ/mol)
C-N	[NH2] + [CH2]CC(=O)Nc1cccc(Cl)c1	372
C-C	[CH2]N + [CH2]C(=O)Nc1cccc(Cl)c1	344
C-C	[CH2]CN + O=[C]Nc1cccc(Cl)c1	384
C-N	NCC[C]=O + [NH]c1cccc(Cl)c1	362
C-N	[NH]C(=O)CCN + Clc1c[c]ccc1	470
C-Cl	NCCC(=O)Nc1c[c]ccc1 + [Cl]	405
N-H	[NH]CCC(=O)Nc1cccc(Cl)c1 + [H]	422
C-H	N[CH]CC(=O)Nc1cccc(Cl)c1 + [H]	388
C-H	NC[CH]C(=O)Nc1cccc(Cl)c1 + [H]	400
N-H	NCCC(=O)[N]c1cccc(Cl)c1 + [H]	416
C-H	NCCC(=O)Nc1[c]ccc(Cl)c1 + [H]	476
C-H	NCCC(=O)Nc1c[c]cc(Cl)c1 + [H]	471
C-H	NCCC(=O)Nc1cc[c]c(Cl)c1 + [H]	481
C-H	NCCC(=O)Nc1[c]c(Cl)ccc1 + [H]	480

**NC(=O)CC#CCCO**

bond	radicals formed	bond dissociation enthalpy (kJ/mol)
C-N	[NH2] + O=[C]CC#CCCO	422
C-C	N[C]=O + [CH2]C#CCCO	323
C-C	[CH2]C(N)=O + [C]#CCCO	511
C-C	[C]#CCC(N)=O + [CH2]CO	531
C-C	[CH2]C#CCC(N)=O + [CH2]O	322
C-O	[CH2]CC#CCC(N)=O + [OH]	403
N-H	[NH]C(=O)CC#CCCO + [H]	481
C-H	NC(=O)[CH]C#CCCO + [H]	361
C-H	NC(=O)CC#C[CH]CO + [H]	374
C-H	NC(=O)CC#CC[CH]O + [H]	405
O-H	NC(=O)CC#CCC[O] + [H]	443

**CC(=O)c1ccc(S(C)(=O)=O)c([N+](=O)[O-])c1**

bond	radicals formed	bond dissociation enthalpy (kJ/mol)
C-C	[CH3] + CS(=O)(=O)c1ccc([C]=O)cc1[N+](=O)[O-]	364
C-C	C[C]=O + CS(=O)(=O)c1cc[c]cc1[N+](=O)[O-]	407
C-S	CC(=O)c1cc[c]c([N+](=O)[O-])c1 + C[S](=O)=O	324
C-S	CC(=O)c1ccc([S](=O)=O)c([N+](=O)[O-])c1 + [CH3]	303
C-H	[CH2]C(=O)c1ccc(S(C)(=O)=O)c([N+](=O)[O-])c1 + [H]	404
C-H	CC(=O)c1[c]cc(S(C)(=O)=O)c([N+](=O)[O-])c1 + [H]	473
C-H	CC(=O)c1c[c]c(S(C)(=O)=O)c([N+](=O)[O-])c1 + [H]	482
C-H	[CH2]S(=O)(=O)c1ccc(C(C)=O)cc1[N+](=O)[O-] + [H]	436
C-H	CC(=O)c1[c]c([N+](=O)[O-])c(S(C)(=O)=O)cc1 + [H]	480
C-N	CC(=O)c1c[c]c(S(C)(=O)=O)cc1 + O=[N+][O-]	280

**CCc1ccc([N+](=O)[O-])nn1**

bond	radicals formed	bond dissociation enthalpy (kJ/mol)
C-C	[CH3] + [CH2]c1ccc([N+](=O)[O-])nn1	334
C-C	[CH2]C + O=[N+]([O-])c1cc[c]nn1	431
C-H	[CH2]Cc1ccc([N+](=O)[O-])nn1 + [H]	426
C-H	CCc1[c]cc([N+](=O)[O-])nn1 + [H]	469
C-H	CCc1c[c]c([N+](=O)[O-])nn1 + [H]	475
C-N	CCc1cc[c]nn1 + O=[N+][O-]	273

**O=C(c1cnc(C=CN2CCc3ccccc32)cn1)c1ncco1**

bond	radicals formed	bond dissociation enthalpy (kJ/mol)
C-C	O=[C]c1ncco1 + [c]1cnc(C=CN2CCc3ccccc32)cn1	396
C-C	O=C(c1cn[c]cn1)c1ncco1 + [CH]=CN1CCc2ccccc21	503
C-N	[CH]=Cc1cnc(C(=O)c2ncco2)cn1 + c1ccc2c(c1)CC[N]2	383
C-C	O=[C]c1cnc(C=CN2CCc3ccccc32)cn1 + [c]1ncco1	424
C-H	O=C(c1[c]nc(C=CN2CCc3ccccc32)cn1)c1ncco1 + [H]	450
C-H	O=C(c1cnc([C]=CN2CCc3ccccc32)cn1)c1ncco1 + [H]	477
C-H	O=C(c1cnc(C=[C]N2CCc3ccccc32)cn1)c1ncco1 + [H]	454
C-H	O=C(c1cnc(C=CN2[CH]Cc3ccccc32)cn1)c1ncco1 + [H]	375
C-H	O=C(c1cnc(C=CN2C[CH]c3ccccc32)cn1)c1ncco1 + [H]	354
C-H	O=C(c1cnc(C=CN2CCc3[c]cccc32)cn1)c1ncco1 + [H]	473
C-H	O=C(c1cnc(C=CN2CCc3c[c]ccc32)cn1)c1ncco1 + [H]	476
C-H	O=C(c1cnc(C=CN2CCc3cc[c]cc32)cn1)c1ncco1 + [H]	473
C-H	O=C(c1cnc(C=CN2CCc3ccc[c]c32)cn1)c1ncco1 + [H]	477
C-H	O=C(c1cnc(C=CN2CCc3ccccc32)[c]n1)c1ncco1 + [H]	445
C-H	O=C(c1cnc(C=CN2CCc3ccccc32)cn1)c1n[c]co1 + [H]	497
C-H	O=C(c1cnc(C=CN2CCc3ccccc32)cn1)c1nc[c]o1 + [H]	506

**CC(=O)OCCCCC=O**

bond	radicals formed	bond dissociation enthalpy (kJ/mol)
C-C	[CH3] + O=[C]OCCCCC=O	392
C-O	C[C]=O + [O]CCCCC=O	416
C-O	CC([O])=O + [CH2]CCCC=O	373
C-C	[CH2]OC(C)=O + [CH2]CCC=O	374
C-C	[CH2]COC(C)=O + [CH2]CC=O	377
C-C	[CH2]CCOC(C)=O + [CH2]C=O	346
C-C	[CH2]CCCOC(C)=O + [CH]=O	350
C-H	[CH2]C(=O)OCCCCC=O + [H]	413
C-H	CC(=O)O[CH]CCCC=O + [H]	411
C-H	CC(=O)OC[CH]CCC=O + [H]	417
C-H	CC(=O)OCC[CH]CC=O + [H]	415
C-H	CC(=O)OCCC[CH]C=O + [H]	380
C-H	CC(=O)OCCCC[C]=O + [H]	373

**N#Cc1ccc(NC(=O)NC2CC2)cc1**

bond	radicals formed	bond dissociation enthalpy (kJ/mol)
C-C	[C]#N + O=C(Nc1cc[c]cc1)NC1CC1	567
C-N	N#Cc1cc[c]cc1 + [NH]C(=O)NC1CC1	452
C-N	N#Cc1ccc([NH])cc1 + O=[C]NC1CC1	351
C-N	N#Cc1ccc(N[C]=O)cc1 + [NH]C1CC1	381
C-N	N#Cc1ccc(NC([NH])=O)cc1 + [CH]1CC1	423
C-H	N#Cc1[c]cc(NC(=O)NC2CC2)cc1 + [H]	478
C-H	N#Cc1c[c]c(NC(=O)NC2CC2)cc1 + [H]	475
N-H	N#Cc1ccc([N]C(=O)NC2CC2)cc1 + [H]	398
N-H	N#Cc1ccc(NC(=O)[N]C2CC2)cc1 + [H]	400
C-H	N#Cc1ccc(NC(=O)N[C]2CC2)cc1 + [H]	421
C-H	N#Cc1ccc(NC(=O)NC2[CH]C2)cc1 + [H]	459

**COC(=O)C1CC(C(C)C)CO1**

bond	radicals formed	bond dissociation enthalpy (kJ/mol)
C-O	C[O] + CC(C)C1COC([C]=O)C1	416
C-C	CO[C]=O + CC(C)C1C[CH]OC1	363
C-C	COC(=O)C1C[CH]CO1 + C[CH]C	362
C-C	C[CH]C1COC(C(=O)OC)C1 + [CH3]	372
C-H	[CH2]OC(=O)C1CC(C(C)C)CO1 + [H]	417
C-H	COC(=O)[C]1CC(C(C)C)CO1 + [H]	351
C-H	COC(=O)C1[CH]C(C(C)C)CO1 + [H]	414
C-H	COC(=O)C1C[C](C(C)C)CO1 + [H]	407
C-H	COC(=O)C1CC([C](C)C)CO1 + [H]	410
C-H	[CH2]C(C)C1COC(C(=O)OC)C1 + [H]	427
C-H	COC(=O)C1CC(C(C)C)[CH]O1 + [H]	396